# Acidities (calculated, isolated molecules, 298.15 K, ±2 kJ/mol)

## CCOc1cnc(N)s1

| ion formed | atom | deprotonation enthalpy (kJ/mol) |
| --- | --- | --- |
| CCOc1cnc([NH-])s1 | N | 1490 |

## CCOc1cnc(O)s1

| ion formed | atom | deprotonation enthalpy (kJ/mol) |
| --- | --- | --- |
| CCOc1cnc([O-])s1 | O | 1393 |

## CCOc1cnc(S)o1

| ion formed | atom | deprotonation enthalpy (kJ/mol) |
| --- | --- | --- |
| CCOc1cnc([S-])o1 | S | 1392 |